**Computed heats of reaction (isolated molecules, 298.15 K, ±3 kJ/mol)**

reaction: type; reaction enthalpy (kJ/mol); Gibbs energy of reaction (kJ/mol); log10 K
CSCCCCCN + C = CCCCN + CCSC: exchange of groups with methane; 11.6; 2.6; -0.5
CSCCCCCN + OO = CS(=O)CCCCCN + O: oxidation of the sulfur atom with hydrogen peroxide; -222.2; -208.7; 36.6
CSCCCCCN + ClCl = NCCCCCSCCl + Cl: chlorination of a saturated carbon; -116.3; -110.6; 19.4
CSCCCCCN + ClCl = CSCCCCC(N)Cl + Cl: chlorination of a saturated carbon; -153.1; -149.5; 26.2
CN(C)C(O)C(=O)OCC(F)(F)F + ClCl = CN(CCl)C(O)C(=O)OCC(F)(F)F + Cl: chlorination of a saturated carbon; -132.3; -130.0; 22.8
CN(C)C(O)C(=O)OCC(F)(F)F + C = CCOC(=O)C(O)N(C)C + FC(F)F: exchange of groups with methane; 13.9; 6.0; -1.0
CN(C)C(O)C(=O)OCC(F)(F)F + C = CC(F)(F)F + COC(=O)C(O)N(C)C: exchange of groups with methane; -7.8; -15.9; 2.8
CN(C)C(O)C(=O)OCC(F)(F)F + O = CN(C)C(O)C(=O)O + OCC(F)(F)F: hydrolysis of the C(=O)-O bond; -0.6; -6.1; 1.1